Conformers, calculated (isolated molecules, atoms numbered as in the SMILES, hydrogens last, ±0.1 kcal/mol):

COC([SiH3])(CC1CCC1)OC:

conformer	shape	ΔE (kcal/mol)
1	C1-O2-C3-Si4 53°; O2-C3-C5-C6 -72°; C3-C5-C6-C7 175°; O2-C3-O10-C11 -62°	0.00
2	C1-O2-C3-Si4 52°; O2-C3-C5-C6 -68°; C3-C5-C6-C7 170°; O2-C3-O10-C11 -63°	0.32
3	C1-O2-C3-Si4 178°; O2-C3-C5-C6 55°; C3-C5-C6-C7 -168°; O2-C3-O10-C11 -59°	0.90
4	C1-O2-C3-Si4 -52°; O2-C3-C5-C6 77°; C3-C5-C6-C7 -174°; O2-C3-O10-C11 63°	1.30
5	C1-O2-C3-Si4 176°; O2-C3-C5-C6 172°; C3-C5-C6-C7 -91°; O2-C3-O10-C11 -63°	1.75

COC([SiH3])(CCF)OC:

conformer	shape	ΔE (kcal/mol)
1	C1-O2-C3-Si4 -176°; O2-C3-C5-C6 -174°; C3-C5-C6-F7 69°; O2-C3-O8-C9 63°	0.00
2	C1-O2-C3-Si4 179°; O2-C3-C5-C6 -57°; C3-C5-C6-F7 -75°; O2-C3-O8-C9 59°	1.20
3	C1-O2-C3-Si4 54°; O2-C3-C5-C6 29°; C3-C5-C6-F7 177°; O2-C3-O8-C9 -63°	2.51
4	C1-O2-C3-Si4 -177°; O2-C3-C5-C6 -167°; C3-C5-C6-F7 -72°; O2-C3-O8-C9 64°	3.04
5	C1-O2-C3-Si4 -82°; O2-C3-C5-C6 180°; C3-C5-C6-F7 -69°; O2-C3-O8-C9 -102°	3.43

COC([SiH3])(Cc1ccc(Cl)cc1)OC:

conformer	shape	ΔE (kcal/mol)
1	C1-O2-C3-Si4 51°; O2-C3-C5-C6 -75°; C3-C5-C6-C7 72°; O2-C3-O13-C14 -62°	0.00
2	C1-O2-C3-Si4 -57°; O2-C3-C5-C6 171°; C3-C5-C6-C7 69°; O2-C3-O13-C14 54°	1.40
3	C1-O2-C3-Si4 176°; O2-C3-C5-C6 68°; C3-C5-C6-C7 68°; O2-C3-O13-C14 60°	2.82
4	C1-O2-C3-Si4 -81°; O2-C3-C5-C6 171°; C3-C5-C6-C7 73°; O2-C3-O13-C14 -104°	3.27
5	C1-O2-C3-Si4 -21°; O2-C3-C5-C6 178°; C3-C5-C6-C7 72°; O2-C3-O13-C14 -57°	4.61